## Computed geometry (isolated molecules, Å, at the energy minimum)

15
C5H7NO2
C 1.704 1.632 -0.050
H -2.128 0.182 -0.334
H 0.308 -0.106 1.462
H -1.737 -2.552 -0.592
C 0.148 -1.563 -0.196
O 1.099 -2.226 -0.511
C 0.445 0.971 -0.376
H 0.108 0.996 -1.408
N -1.201 -1.758 -0.283
C -1.577 -0.482 0.330
H 2.269 2.119 -0.832
C -0.062 -0.170 0.441
O 0.449 2.249 0.263
H 2.269 1.288 0.807
H -2.094 -0.581 1.281

Structure: O=C1NC[C@@H]1[C@@H]1CO1